Calculated positions (Å), relaxed molecules. Atoms in the order of the SMILES, hydrogens last

Positions:
C1 -1.146 -1.906 0.921
O2 -0.331 -0.748 0.782
C3 -0.607 0.037 -0.358
O4 -0.519 -0.681 -1.543
C5 -2.047 0.552 -0.308
O6 -2.369 1.553 0.280
C7 0.389 1.186 -0.287
C8 1.795 0.637 -0.390
N9 2.679 1.071 0.531
O10 2.113 -0.136 -1.286
H11 -0.704 -2.495 1.716
H12 -1.161 -2.484 -0.001
H13 -2.167 -1.639 1.204
H14 0.431 -0.752 -1.747
H15 -2.777 -0.065 -0.859
H16 0.223 1.850 -1.134
H17 0.221 1.744 0.630
H18 3.603 0.679 0.519
H19 2.378 1.593 1.330

SMILES: CO[C@@](O)(C=O)CC(N)=O

Positions:
O1 -1.215 3.046 -2.011
C2 -0.372 2.882 -1.161
O3 0.065 3.886 -0.383
C4 0.308 1.583 -0.847
C5 -0.315 0.416 -1.601
O6 -0.208 0.597 -2.999
C7 0.382 -0.899 -1.278
C8 0.251 -1.289 0.167
C9 1.322 -1.169 1.051
C10 1.188 -1.492 2.397
C11 -0.038 -1.940 2.864
Cl12 -0.221 -2.343 4.538
C13 -1.124 -2.074 2.007
C14 -0.969 -1.748 0.666
H15 -0.407 4.680 -0.666
H16 0.274 1.426 0.231
H17 1.360 1.684 -1.126
H18 -1.369 0.340 -1.312
H19 -0.709 1.394 -3.208
H20 1.434 -0.810 -1.556
H21 -0.057 -1.663 -1.920
H22 2.278 -0.820 0.683
H23 2.022 -1.400 3.076
H24 -2.069 -2.431 2.389
H25 -1.812 -1.859 -0.005

SMILES: O=C(O)C[C@@H](O)Cc1ccc(Cl)cc1

Positions:
C1 2.640 -0.195 1.742
O2 2.229 -1.401 1.064
S3 0.912 -2.072 1.600
O4 0.898 -2.031 3.013
O5 0.787 -3.275 0.869
O6 -0.184 -1.050 1.142
C7 -0.481 -1.019 -0.280
C8 -1.320 0.198 -0.528
C9 -0.656 1.587 -0.407
C10 -1.453 2.024 -1.656
C11 -1.646 0.531 -2.002
H12 2.849 -0.414 2.784
H13 3.536 0.127 1.226
H14 1.861 0.559 1.662
H15 -0.996 -1.943 -0.540
H16 0.459 -0.965 -0.833
H17 -2.230 0.151 0.070
H18 0.412 1.521 -0.622
H19 -0.802 2.141 0.517
H20 -2.396 2.490 -1.381
H21 -0.946 2.650 -2.387
H22 -0.859 0.172 -2.665
H23 -2.611 0.212 -2.390

SMILES: COS(=O)(=O)OCC1CCC1

Positions:
N1 0.066 -1.720 3.946
C2 1.221 -0.887 3.571
C3 1.652 -1.228 2.146
C4 0.646 -0.807 1.113
O5 -0.632 -1.215 1.336
C6 0.991 -0.092 0.027
C7 0.154 0.384 -1.072
C8 -1.216 0.116 -1.206
C9 -1.939 0.609 -2.283
C10 -1.329 1.387 -3.267
N11 -2.055 1.831 -4.381
C12 0.033 1.657 -3.147
C13 0.752 1.162 -2.070
H14 0.366 -2.668 4.130
H15 -0.367 -1.378 4.792
H16 2.067 -1.011 4.253
H17 0.908 0.155 3.616
H18 1.807 -2.310 2.086
H19 2.605 -0.752 1.927
H20 -0.680 -1.534 2.258
H21 2.040 0.162 -0.045
H22 -1.716 -0.482 -0.461
H23 -2.995 0.382 -2.364
H24 -3.040 1.939 -4.203
H25 -1.676 2.664 -4.801
H26 0.531 2.250 -3.904
H27 1.809 1.385 -1.998

SMILES: NCC/C(O)=C/c1ccc(N)cc1

Positions:
C1 0.894 -3.711 2.115
C2 0.684 -2.774 1.383
C3 0.465 -1.666 0.521
C4 -0.740 -1.383 -0.005
C5 -1.005 -0.213 -0.862
O6 -2.146 0.078 -1.163
C7 0.158 0.647 -1.334
C8 0.549 1.640 -0.246
C9 -0.335 2.845 -0.106
O10 1.513 1.442 0.458
H11 1.072 -4.534 2.761
H12 1.317 -1.025 0.326
H13 -1.604 -1.993 0.219
H14 -0.192 1.181 -2.215
H15 1.028 0.042 -1.578
H16 -0.196 3.489 -0.975
H17 -0.081 3.392 0.797
H18 -1.382 2.543 -0.097

SMILES: C#C/C=C/C(=O)CC(C)=O

Positions:
C1 -2.688 -1.771 -1.732
S2 -1.223 -1.563 -0.704
C3 -1.531 -0.027 0.102
C4 -2.964 0.383 0.289
C5 -0.536 0.742 0.587
C6 0.914 0.549 0.527
C7 1.541 -0.702 0.506
C8 2.925 -0.811 0.445
C9 3.699 0.340 0.415
Cl10 5.424 0.209 0.343
C11 3.110 1.596 0.458
C12 1.728 1.690 0.522
H13 -3.596 -1.839 -1.141
H14 -2.535 -2.716 -2.250
H15 -2.771 -0.976 -2.469
H16 -3.464 0.550 -0.664
H17 -3.521 -0.388 0.823
H18 -3.011 1.306 0.863
H19 -0.849 1.661 1.071
H20 0.955 -1.606 0.570
H21 3.401 -1.779 0.434
H22 3.727 2.483 0.447
H23 1.266 2.668 0.559

SMILES: CS/C(C)=C\c1ccc(Cl)cc1